**Tautomers (computed, isolated molecules, 298.15 K, from a machine-learned potential, ±1.9 kJ/mol)**

tautomer A,tautomer B,ΔH (A to B) (kJ/mol),ΔG (A to B) (kJ/mol)
Sc1cncc(C2CC2)c1,SC1=CC(=C2CC2)C=NC1,137.0,134.6
Sc1cncc(C2CC2)c1,S=C1CN=CC(=C2CC2)C1,161.9,161.6
Sc1cncc(C2CC2)c1,S=C1C=NC=C(C2CC2)C1,112.7,112.9
Sc1cncc(C2CC2)c1,SC1=CN=CC(=C2CC2)C1,154.2,152.3
CC(=O)CCN(C=O)C[Si](C)(C)C,CC(O)=CCN(C=O)C[Si](C)(C)C,47.4,48.6
CC(=O)CCN(C=O)C[Si](C)(C)C,C=C(O)CCN(C=O)C[Si](C)(C)C,47.4,49.7